**Calculated bond strengths (isolated molecules, 298.15 K, ±0.4 kcal/mol)**

**CC(CN)CC(=O)O**

bond,radicals formed,bond dissociation enthalpy (kcal/mol)
C-C,C[CH]CC(=O)O + [CH2]N,82.0
C-C,C[CH]CN + [CH2]C(=O)O,86.2
C-N,[CH2]C(C)CC(=O)O + [NH2],86.8
C-C,[CH3] + NC[CH]CC(=O)O,88.4
C-H,CC([CH]N)CC(=O)O + [H],92.7
C-C,[CH2]C(C)CN + O=[C]O,94.2
C-H,CC([CH]C(=O)O)CN + [H],95.8
C-H,C[C](CN)CC(=O)O + [H],96.1
N-H,CC(C[NH])CC(=O)O + [H],100.1
C-H,[CH2]C(CN)CC(=O)O + [H],102.0
O-H,CC(CN)CC([O])=O + [H],109.2
C-O,CC(CN)C[C]=O + [OH],109.4

**CC(CN)CC(N)=O**

bond,radicals formed,bond dissociation enthalpy (kcal/mol)
C-C,C[CH]CC(N)=O + [CH2]N,83.0
C-C,C[CH]CN + [CH2]C(N)=O,87.6
C-N,[CH2]C(C)CC(N)=O + [NH2],87.9
C-C,[CH3] + NC[CH]CC(N)=O,88.1
C-C,[CH2]C(C)CN + N[C]=O,89.6
C-H,CC([CH]N)CC(N)=O + [H],93.7
C-H,C[C](CN)CC(N)=O + [H],95.9
C-H,CC([CH]C(N)=O)CN + [H],95.9
C-N,CC(CN)C[C]=O + [NH2],99.6
C-H,[CH2]C(CN)CC(N)=O + [H],101.5
N-H,CC(C[NH])CC(N)=O + [H],101.6
N-H,CC(CN)CC([NH])=O + [H],113.0

**CC(CN)CCC#N**

bond,radicals formed,bond dissociation enthalpy (kcal/mol)
C-C,C[CH]CCC#N + [CH2]N,81.3
C-C,[CH2]C(C)CN + [CH2]C#N,83.9
C-N,[CH2]C(C)CCC#N + [NH2],86.0
C-C,[CH3] + N#CCC[CH]CN,88.5
C-C,C[CH]CN + [CH2]CC#N,90.2
C-H,CC([CH]N)CCC#N + [H],90.8
C-H,CC(CN)C[CH]C#N + [H],92.1
C-H,C[C](CN)CCC#N + [H],96.6
C-H,CC([CH]CC#N)CN + [H],99.0
N-H,CC(C[NH])CCC#N + [H],100.2
C-H,[CH2]C(CN)CCC#N + [H],101.6
C-C,[CH2]CC(C)CN + [C]#N,122.0

**CC(CN)CCCO**

bond,radicals formed,bond dissociation enthalpy (kcal/mol)
C-C,C[CH]CCCO + [CH2]N,82.0
C-C,[CH3] + NC[CH]CCCO,86.0
C-N,[CH2]C(C)CCCO + [NH2],87.3
C-C,[CH2]CC(C)CN + [CH2]O,87.7
C-C,C[CH]CN + [CH2]CCO,89.5
C-C,[CH2]C(C)CN + [CH2]CO,90.4
C-H,CC([CH]N)CCCO + [H],92.0
C-H,C[C](CN)CCCO + [H],94.0
C-H,CC([CH]CCO)CN + [H],95.8
C-O,[CH2]CCC(C)CN + [OH],96.0
C-H,CC(CN)C[CH]CO + [H],96.7
C-H,CC(CN)CC[CH]O + [H],97.0
N-H,CC(C[NH])CCCO + [H],100.7
C-H,[CH2]C(CN)CCCO + [H],101.1
O-H,CC(CN)CCC[O] + [H],106.4

**CC(CN)CCN**

bond,radicals formed,bond dissociation enthalpy (kcal/mol)
C-C,C[CH]CCN + [CH2]N,80.1
C-C,[CH2]C(C)CN + [CH2]N,81.6
C-N,[CH2]CC(C)CN + [NH2],85.2
C-N,[CH2]C(C)CCN + [NH2],85.8
C-C,C[CH]CN + [CH2]CN,88.0
C-C,[CH3] + NC[CH]CCN,88.1
C-H,CC(CN)C[CH]N + [H],91.5
C-H,CC([CH]N)CCN + [H],91.6
C-H,C[C](CN)CCN + [H],97.2
N-H,CC(CN)CC[NH] + [H],99.1
N-H,CC(C[NH])CCN + [H],99.1
C-H,CC([CH]CN)CN + [H],99.3
C-H,[CH2]C(CN)CCN + [H],101.3

**CC(CN)CF**

bond,radicals formed,bond dissociation enthalpy (kcal/mol)
C-C,C[CH]CF + [CH2]N,81.6
C-N,[CH2]C(C)CF + [NH2],85.8
C-C,[CH3] + NC[CH]CF,89.6
C-C,C[CH]CN + [CH2]F,91.2
C-H,CC([CH]N)CF + [H],92.5
C-H,C[C](CN)CF + [H],97.5
N-H,CC(C[NH])CF + [H],98.9
C-H,CC([CH]F)CN + [H],99.6
C-H,[CH2]C(CN)CF + [H],101.6
C-F,[CH2]C(C)CN + [F],113.3

**CC(CN)CN**

bond,radicals formed,bond dissociation enthalpy (kcal/mol)
C-C,C[CH]CN + [CH2]N,81.6
C-N,[CH2]C(C)CN + [NH2],85.9
C-C,[CH3] + NC[CH]CN,89.3
C-H,CC([CH]N)CN + [H],91.4
C-H,C[C](CN)CN + [H],97.5
N-H,CC(C[NH])CN + [H],99.2
C-H,[CH2]C(CN)CN + [H],101.5

**CC(CN)CS**

bond,radicals formed,bond dissociation enthalpy (kcal/mol)
C-S,[CH2]C(C)CN + [SH],75.7
C-C,C[CH]CS + [CH2]N,80.5
C-C,C[CH]CN + [CH2]S,83.4
C-N,[CH2]C(C)CS + [NH2],86.7
S-H,CC(CN)C[S] + [H],86.8
C-C,[CH3] + NC[CH]CS,87.9
C-H,CC([CH]N)CS + [H],92.4
C-H,CC([CH]S)CN + [H],94.5
C-H,C[C](CN)CS + [H],95.5
N-H,CC(C[NH])CS + [H],99.5
C-H,[CH2]C(CN)CS + [H],101.6